Deprotonation enthalpies (computed, gas phase, 298.15 K, ±2 kJ/mol)

CC(=O)OCC(N)CC(F)(F)F:

ion formed                  atom  deprotonation enthalpy (kJ/mol)
[CH2-]C(=O)OCC(N)CC(F)(F)F  C     1516
CC(=O)OCC([NH-])CC(F)(F)F   N     1593

CC(=O)OCC(N)CC1CC1:

ion formed               atom  deprotonation enthalpy (kJ/mol)
[CH2-]C(=O)OCC(N)CC1CC1  C     1534
CC(=O)OCC([NH-])CC1CC1   N     1625

CC(=O)OCC(N)CC=O:

ion formed             atom  deprotonation enthalpy (kJ/mol)
CC(=O)OCC(N)[CH-]C=O   C     1485
[CH2-]C(=O)OCC(N)CC=O  C     1516
CC(=O)OCC([NH-])CC=O   N     1587

CC(=O)OCC(N)CCO:

ion formed            atom  deprotonation enthalpy (kJ/mol)
[CH2-]C(=O)OCC(N)CCO  C     1533
CC(=O)OCC(N)CC[O-]    O     1538
CC(=O)OCC([NH-])CCO   N     1562

CC(=O)OCC(N)CCc1ccccc1:

ion formed                   atom  deprotonation enthalpy (kJ/mol)
[CH2-]C(=O)OCC(N)CCc1ccccc1  C     1530
CC(=O)OCC([NH-])CCc1ccccc1   N     1608

CC(=O)OCC(N)CN:

ion formed           atom  deprotonation enthalpy (kJ/mol)
[CH2-]C(=O)OCC(N)CN  C     1535
CC(=O)OCC([NH-])CN   N     1602
CC(=O)OCC(N)C[NH-]   N     1619

CC(=O)OCC(N)COC(C)=O:

ion formed                 atom  deprotonation enthalpy (kJ/mol)
[CH2-]C(=O)OCC(N)COC(C)=O  C     1532
CC(=O)OCC([NH-])COC(C)=O   N     1601

CC(=O)OCC(N)CS(C)(=O)=O:

ion formed                    atom  deprotonation enthalpy (kJ/mol)
[CH2-]C(=O)OCC(N)CS(C)(=O)=O  C     1491
[CH2-]S(=O)(=O)CC(N)COC(C)=O  C     1507
CC(=O)OCC([NH-])CS(C)(=O)=O   N     1552

CC(=O)OCC(N)Cc1ccccc1:

ion formed                  atom  deprotonation enthalpy (kJ/mol)
[CH2-]C(=O)OCC(N)Cc1ccccc1  C     1527
CC(=O)OCC([NH-])Cc1ccccc1   N     1605

CC(C)(C)CC(N)CC(=O)O:

ion formed                atom  deprotonation enthalpy (kJ/mol)
CC(C)(C)CC(N)CC(=O)[O-]   O     1425
CC(C)(C)CC(N)[CH-]C(=O)O  C     1528

CC(C)(C)CC(N)CC=O:

ion formed             atom  deprotonation enthalpy (kJ/mol)
CC(C)(C)CC(N)[CH-]C=O  C     1495
CC(C)(C)CC([NH-])CC=O  N     1599